A distorted molecule, calculated positions (Å), displacements from the relaxed shape (Å), forces (eV/Å, ±0.009) and work on the way back, half of force times distance (eV). Atoms in the order of the SMILES, hydrogens last

C=C(/C=C\c1ccncc1)c1ccccc1

atom,x (Å),y (Å),z (Å),dx (Å),dy (Å),dz (Å),Fx (eV/Å),Fy (eV/Å),Fz (eV/Å),work (eV)
C1,3.148,0.849,-1.026,0.000,0.000,0.000,0.009,0.031,0.018,0.000
C2,2.056,0.601,-0.281,0.000,0.000,0.000,0.006,-0.039,-0.005,0.000
C3,1.804,1.444,0.898,0.000,0.000,0.000,-0.105,-0.013,-0.024,0.000
C4,0.648,1.712,1.533,0.000,0.000,0.000,-0.155,-0.064,0.371,0.000
C5,-0.715,1.302,1.170,0.000,0.000,0.000,2.176,1.131,-4.397,0.000
C6,-1.187,1.325,-0.141,0.000,0.000,0.000,0.469,0.272,-0.898,0.000
C7,-2.490,0.919,-0.399,0.000,0.000,0.000,-0.168,-0.047,-0.096,0.000
N8,-3.345,0.508,0.541,0.000,0.000,0.000,-0.923,-0.233,-0.755,0.000
C9,-2.895,0.512,1.799,0.000,0.000,0.000,-4.028,-1.063,-2.470,0.000
C10,-1.674,0.908,1.952,-0.061,0.004,-0.208,3.420,-0.141,11.520,1.303
C11,1.175,-0.546,-0.610,0.000,0.000,0.000,-0.014,0.004,-0.004,0.000
C12,0.694,-1.388,0.396,0.000,0.000,0.000,0.016,0.030,-0.006,0.000
C13,-0.125,-2.464,0.084,0.000,0.000,0.000,-0.023,-0.016,-0.006,0.000
C14,-0.482,-2.714,-1.238,0.000,0.000,0.000,0.024,0.027,0.031,0.000
C15,-0.002,-1.887,-2.246,0.000,0.000,0.000,-0.016,-0.005,-0.024,0.000
C16,0.821,-0.811,-1.934,0.000,0.000,0.000,0.007,-0.006,0.020,0.000
H17,3.398,0.232,-1.877,0.000,0.000,0.000,0.003,-0.001,-0.004,0.000
H18,3.807,1.672,-0.787,0.000,0.000,0.000,-0.004,-0.014,-0.005,0.000
H19,2.692,1.913,1.307,0.000,0.000,0.000,-0.034,0.005,-0.008,0.000
H20,0.718,2.316,2.432,0.000,0.000,0.000,-0.031,-0.014,0.008,0.000
H21,-0.553,1.658,-0.950,0.000,0.000,0.000,-0.045,0.004,-0.132,0.000
H22,-2.867,0.925,-1.414,0.000,0.000,0.000,0.029,0.000,0.040,0.000
H23,-3.597,0.186,2.556,0.000,0.000,0.000,0.355,0.110,0.125,0.000
H24,-1.312,0.884,3.199,0.000,0.000,0.000,-0.959,0.067,-3.293,0.000
H25,0.958,-1.189,1.426,0.000,0.000,0.000,-0.005,-0.009,-0.005,0.000
H26,-0.493,-3.104,0.874,0.000,0.000,0.000,0.002,-0.001,0.000,0.000
H27,-1.133,-3.543,-1.477,0.000,0.000,0.000,-0.006,-0.013,-0.008,0.000
H28,-0.278,-2.069,-3.275,0.000,0.000,0.000,0.000,-0.002,0.003,0.000
H29,1.170,-0.152,-2.718,0.000,0.000,0.000,-0.002,0.000,0.005,0.000

Sum of the work: 1.303 eV. Energy above the relaxed shape: 1.425 eV